Reaction thermochemistry, calculated (gas phase, 298.15 K, ±4 kJ/mol)

reaction,ΔH (kJ/mol),ΔG (kJ/mol)
CC(=O)Oc1ccc2cc(C(C)=O)oc2c1 + O ⇌ CC(=O)Oc1ccc2cc(C(C)(O)O)oc2c1,-10.1,39.7
CC(=O)Oc1ccc2cc(C(C)=O)oc2c1 + O[N+](=O)[O-] ⇌ CC(=O)Oc1cc2oc(C(C)=O)cc2cc1[N+](=O)[O-] + O,-107.8,-99.4
CC(=O)Oc1ccc2cc(C(C)=O)oc2c1 + ClCl ⇌ CC(=O)Oc1ccc2cc(C(C)=O)oc2c1Cl + Cl,-111.4,-108.6
CC(=O)Oc1ccc2cc(C(C)=O)oc2c1 + O ⇌ CC(=O)O + CC(=O)c1cc2ccc(O)cc2o1,-9.6,-15.2
CC(=O)Oc1ccc2cc(C(C)=O)oc2c1 + CN ⇌ CN=C(C)c1cc2ccc(OC(C)=O)cc2o1 + O,-3.8,0.7
CC(=O)Oc1ccc2cc(C(C)=O)oc2c1 + C#N ⇌ CC(=O)Oc1ccc2cc(C(C)(O)C#N)oc2c1,-29.1,19.5
CC(=O)Oc1ccc2cc(C(C)=O)oc2c1 + ClCl ⇌ CC(=O)Oc1cc2oc(C(C)=O)cc2cc1Cl + Cl,-115.5,-112.5
CC(=O)Oc1ccc2cc(C(C)=O)oc2c1 + [H][H] ⇌ CC(=O)Oc1ccc2cc(C(C)O)oc2c1,-54.0,-16.2
CC(=O)Oc1ccc2cc(C(F)(F)F)oc2c1 + C ⇌ CC(=O)Oc1ccc2cc(C)oc2c1 + FC(F)F,-3.2,-11.3
CC(=O)Oc1ccc2cc(C(F)(F)F)oc2c1 + O ⇌ CC(=O)O + Oc1ccc2cc(C(F)(F)F)oc2c1,-9.9,-15.5
CC(=O)Oc1ccc2cc(C(F)(F)F)oc2c1 + O[N+](=O)[O-] ⇌ CC(=O)Oc1ccc2cc(C(F)(F)F)oc2c1[N+](=O)[O-] + O,-88.2,-80.2
CC(=O)Oc1ccc2cc(C(F)(F)F)oc2c1 + O[N+](=O)[O-] ⇌ CC(=O)Oc1ccc2c([N+](=O)[O-])c(C(F)(F)F)oc2c1 + O,-86.7,-78.7
CC(=O)Oc1ccc2cc(C(F)(F)F)oc2c1 + ClCl ⇌ CC(=O)Oc1cc(Cl)c2cc(C(F)(F)F)oc2c1 + Cl,-119.2,-116.8
CC(=O)Oc1ccc2cc(C(F)(F)F)oc2c1 + ClCl ⇌ O=C(CCl)Oc1ccc2cc(C(F)(F)F)oc2c1 + Cl,-94.0,-89.4
CC(=O)Oc1ccc2cc(C(F)(F)F)oc2c1 + ClCl ⇌ CC(=O)Oc1ccc2c(Cl)c(C(F)(F)F)oc2c1 + Cl,-97.3,-95.0
CC(=O)Oc1ccc2cc(C)oc2c1 + ClCl ⇌ Cc1cc2ccc(OC(=O)CCl)cc2o1 + Cl,-95.4,-91.3
CC(=O)Oc1ccc2cc(C)oc2c1 + ClCl ⇌ CC(=O)Oc1ccc2cc(CCl)oc2c1 + Cl,-104.8,-102.3
CC(=O)Oc1ccc2cc(C)oc2c1 + O[N+](=O)[O-] ⇌ CC(=O)Oc1ccc2c([N+](=O)[O-])c(C)oc2c1 + O,-117.7,-112.7
CC(=O)Oc1ccc2cc(C)oc2c1 + ClCl ⇌ CC(=O)Oc1ccc2c(Cl)c(C)oc2c1 + Cl,-113.7,-112.3
CC(=O)Oc1ccc2cc(C)oc2c1 + C ⇌ CC + Cc1cc2ccc(OC=O)cc2o1,42.3,41.5
CC(=O)Oc1ccc2cc(C)oc2c1 + ClCl ⇌ CC(=O)Oc1cc2oc(C)cc2cc1Cl + Cl,-117.7,-115.0
CC(=O)Oc1ccc2cc(C)oc2c1 + O ⇌ CC(=O)O + Cc1cc2ccc(O)cc2o1,-7.5,-12.7
CC(=O)Oc1ccc2cc(C)oc2c1 + O[N+](=O)[O-] ⇌ CC(=O)Oc1cc([N+](=O)[O-])c2cc(C)oc2c1 + O,-127.3,-120.8
CC(=O)Oc1ccc2cc(CN)oc2c1 + O ⇌ CC(=O)O + NCc1cc2ccc(O)cc2o1,-7.9,-13.0
CC(=O)Oc1ccc2cc(CN)oc2c1 + O[N+](=O)[O-] ⇌ CC(=O)Oc1cc([N+](=O)[O-])c2cc(CN)oc2c1 + O,-126.0,-119.3
CC(=O)Oc1ccc2cc(CN)oc2c1 + ClCl ⇌ CC(=O)Oc1ccc2cc(C(N)Cl)oc2c1 + Cl,-135.0,-130.9
CC(=O)Oc1ccc2cc(CN)oc2c1 + ClCl ⇌ NCc1cc2ccc(OC(=O)CCl)cc2o1 + Cl,-95.2,-90.8
CC(=O)Oc1ccc2cc(CN)oc2c1 + O[N+](=O)[O-] ⇌ CC(=O)Oc1ccc2c([N+](=O)[O-])c(CN)oc2c1 + O,-118.4,-110.1
CC(=O)Oc1ccc2cc(CN)oc2c1 + ClCl ⇌ CC(=O)Oc1cc(Cl)c2cc(CN)oc2c1 + Cl,-121.8,-119.5
CC(=O)Oc1ccc2cc(CN)oc2c1 + ClCl ⇌ CC(=O)Oc1ccc2c(Cl)c(CN)oc2c1 + Cl,-113.0,-111.1
CC(=O)Oc1ccc2cc(CN)oc2c1 + C ⇌ CC(=O)Oc1ccc2cc(C)oc2c1 + CN,15.2,7.3
CC(=O)Oc1ccc2cc(CO)oc2c1 + C ⇌ CC + O=COc1ccc2cc(CO)oc2c1,42.6,41.3
CC(=O)Oc1ccc2cc(CO)oc2c1 + ClCl ⇌ CC(=O)Oc1ccc2c(Cl)c(CO)oc2c1 + Cl,-111.4,-109.6
CC(=O)Oc1ccc2cc(CO)oc2c1 + O[N+](=O)[O-] ⇌ CC(=O)Oc1cc([N+](=O)[O-])c2cc(CO)oc2c1 + O,-123.3,-117.3
CC(=O)Oc1ccc2cc(CO)oc2c1 + ClCl ⇌ CC(=O)Oc1ccc2cc(C(O)Cl)oc2c1 + Cl,-131.6,-127.8
CC(=O)Oc1ccc2cc(CO)oc2c1 ⇌ CC(=O)Oc1ccc2cc(C=O)oc2c1 + [H][H],68.6,33.9
CC(=O)Oc1ccc2cc(CO)oc2c1 + O ⇌ CC(=O)O + OCc1cc2ccc(O)cc2o1,-8.5,-14.1
CC(=O)Oc1ccc2cc(CO)oc2c1 + O[N+](=O)[O-] ⇌ CC(=O)Oc1ccc2c([N+](=O)[O-])c(CO)oc2c1 + O,-120.9,-111.6
CC(=O)Oc1ccc2cc(CO)oc2c1 + ClCl ⇌ CC(=O)Oc1cc(Cl)c2cc(CO)oc2c1 + Cl,-121.2,-119.2
CC(=O)Oc1ccc2cc(N)oc2c1 + C ⇌ CC + Nc1cc2ccc(OC=O)cc2o1,42.3,41.7
CC(=O)Oc1ccc2cc(N)oc2c1 + ClCl ⇌ Nc1cc2ccc(OC(=O)CCl)cc2o1 + Cl,-95.7,-91.6
CC(=O)Oc1ccc2cc(N)oc2c1 + ClCl ⇌ CC(=O)Oc1cc2oc(N)cc2cc1Cl + Cl,-118.4,-115.3
CC(=O)Oc1ccc2cc(N)oc2c1 + O ⇌ CC(=O)O + Nc1cc2ccc(O)cc2o1,-5.9,-11.0
CC(=O)Oc1ccc2cc(N)oc2c1 + O[N+](=O)[O-] ⇌ CC(=O)Oc1cc([N+](=O)[O-])c2cc(N)oc2c1 + O,-130.2,-123.5
CC(=O)Oc1ccc2cc(N)oc2c1 + ClCl ⇌ CC(=O)Oc1cc(Cl)c2cc(N)oc2c1 + Cl,-123.0,-120.7
CC(=O)Oc1ccc2cc(N)oc2c1 + O[N+](=O)[O-] ⇌ CC(=O)Oc1ccc2c([N+](=O)[O-])c(N)oc2c1 + O,-148.7,-141.0
CC(=O)Oc1ccc2cc(S(C)(=O)=O)oc2c1 + O[N+](=O)[O-] ⇌ CC(=O)Oc1ccc2cc(S(C)(=O)=O)oc2c1[N+](=O)[O-] + O,-89.2,-81.3
CC(=O)Oc1ccc2cc(S(C)(=O)=O)oc2c1 + ClCl ⇌ CS(=O)(=O)c1cc2ccc(OC(=O)CCl)cc2o1 + Cl,-92.3,-87.0
CC(=O)Oc1ccc2cc(S(C)(=O)=O)oc2c1 + ClCl ⇌ CC(=O)Oc1ccc2cc(S(=O)(=O)CCl)oc2c1 + Cl,-94.9,-91.3
CC(=O)Oc1ccc2cc(S(C)(=O)=O)oc2c1 + ClCl ⇌ CC(=O)Oc1cc(Cl)c2cc(S(C)(=O)=O)oc2c1 + Cl,-119.0,-116.4
CC(=O)Oc1ccc2cc(S(C)(=O)=O)oc2c1 + C ⇌ CC + CS(=O)(=O)c1cc2ccc(OC=O)cc2o1,43.4,42.3
CC(=O)Oc1ccc2cc(S(C)(=O)=O)oc2c1 + O ⇌ CC(=O)O + CS(=O)(=O)c1cc2ccc(O)cc2o1,-9.9,-15.6
CC(=O)Oc1ccc2cc(S(C)(=O)=O)oc2c1 + ClCl ⇌ CC(=O)Oc1cc2oc(S(C)(=O)=O)cc2cc1Cl + Cl,-114.8,-111.4
CC(=O)Oc1ccc2cc(S(C)(=O)=O)oc2c1 + O[N+](=O)[O-] ⇌ CC(=O)Oc1ccc2c([N+](=O)[O-])c(S(C)(=O)=O)oc2c1 + O,-85.8,-77.7
CC(=O)c1cc2ccc(C(=O)O)cc2o1 + C#N ⇌ CC(O)(C#N)c1cc2ccc(C(=O)O)cc2o1,-28.4,20.8
CC(=O)c1cc2ccc(C(=O)O)cc2o1 + O ⇌ CC(O)(O)c1cc2ccc(C(=O)O)cc2o1,-12.5,37.6
CC(=O)c1cc2ccc(C(=O)O)cc2o1 + CO ⇌ COC(C)(O)c1cc2ccc(C(=O)O)cc2o1,-31.8,24.6
CC(=O)c1cc2ccc(C(=O)O)cc2o1 + CO ⇌ COC(=O)c1ccc2cc(C(C)=O)oc2c1 + O,-21.1,-15.9
CC(=O)c1cc2ccc(C(=O)O)cc2o1 ⇌ CC(=O)c1cc2ccccc2o1 + O=C=O,-17.3,-62.3
CC(=O)c1cc2ccc(C(=O)O)cc2o1 + ClCl ⇌ CC(=O)c1oc2cc(C(=O)O)ccc2c1Cl + Cl,-103.2,-101.1
CC(=O)c1cc2ccc(C(=O)O)cc2o1 + ClCl ⇌ O=C(O)c1ccc2cc(C(=O)CCl)oc2c1 + Cl,-96.7,-92.6
CC(=O)c1cc2ccc(C(=O)O)cc2o1 + O[N+](=O)[O-] ⇌ CC(=O)c1cc2ccc(C(=O)O)c([N+](=O)[O-])c2o1 + O,-77.3,-71.1